# Reaction enthalpies from bond strengths (calculated, gas phase, 298.15 K, bond dissociation enthalpies in kJ/mol, ±2 kJ/mol)

CCCC(N)(N)C#N + water, O → N#CO + CCCC(N)N: ΔH 86 kJ/mol
  broken: C-C in CCCC(N)(N)C#N 462, O-H in water, O 496
  formed: C-O in N#CO 492, C-H in CCCC(N)N 380

CCOc1cnoc1C + ammonia, N → methylamine, CN + CCOc1cnoc1: ΔH 66 kJ/mol
  broken: C-C in CCOc1cnoc1C 470, N-H in ammonia, N 449
  formed: C-N in methylamine, CN 352, C-H in CCOc1cnoc1 501

C=C=CSC + hydrogen peroxide, OO → CSC=C=CO + water, O: ΔH -269 kJ/mol
  broken: C-H in C=C=CSC 358, O-O in hydrogen peroxide, OO 210
  formed: C-O in CSC=C=CO 341, H-O in water, O 496